Deprotonation enthalpies, calculated (isolated molecules, 298.15 K, ±2 kJ/mol)

NC(=O)c1cocc1-c1ccccc1

ion formed,atom,deprotonation enthalpy (kJ/mol)
[NH-]C(=O)c1cocc1-c1ccccc1,N,1481.5

NC(=O)c1cocc1Br

ion formed,atom,deprotonation enthalpy (kJ/mol)
[NH-]C(=O)c1cocc1Br,N,1479.8

NC(=O)c1cocc1C(=O)O

ion formed,atom,deprotonation enthalpy (kJ/mol)
NC(=O)c1cocc1C(=O)[O-],O,1363.0

NC(=O)c1cocc1C1CC1

ion formed,atom,deprotonation enthalpy (kJ/mol)
[NH-]C(=O)c1cocc1C1CC1,N,1488.2

NC(=O)c1cocc1Cl

ion formed,atom,deprotonation enthalpy (kJ/mol)
[NH-]C(=O)c1cocc1Cl,N,1482.6